## Snake of single atoms of C, Cl and Mg, C4Cl4Mg4, computed

Start (Å):
C (-0.01, 0.10, -0.04); Cl (0.98, 1.62, -0.05); Mg (2.54, 2.56, 0.08); C (3.93, 1.29, -0.03); Cl (5.03, -0.27, -0.04); Mg (6.17, -1.89, 0.05); C (7.70, -2.47, 0.03); Cl (9.08, -1.19, 0.01); Mg (10.10, 0.43, -0.05); C (11.17, 2.14, 0.01); Cl (12.95, 2.43, -0.03); Mg (14.16, 0.78, -0.06)

Relaxed: C4Cl4Mg4
Energy released: 2265 kJ/mol, ±2%

Relaxed positions (Å):
C (2.22, 1.10, -1.61); Cl (0.82, 1.68, -2.28); Mg (3.90, 0.35, -0.85); C (5.93, 0.80, -0.53); Cl (4.16, -1.82, 0.14); Mg (6.42, -1.22, 0.46); C (7.14, 0.81, -0.22); Cl (10.73, -0.50, -1.07); Mg (9.11, 0.60, 0.38); C (10.63, 1.25, 1.72); Cl (10.62, 2.14, 3.15); Mg (12.11, 0.34, 0.60)

## Snake of single atoms of Cl and Na, Na6Cl6

Start (Å):
Cl 0.03 -0.02 -0.02
Na 1.37 2.30 -0.08
Cl 3.50 3.54 0.01
Na 5.68 1.91 0.01
Cl 7.00 -0.49 0.06
Na 8.60 -2.72 0.07
Cl 10.84 -3.59 0.05
Na 12.67 -1.50 0.05
Cl 14.21 0.71 0.07
Na 15.83 2.91 -0.03
Cl 18.16 3.31 -0.06
Na 19.82 1.24 -0.09

Relaxed: Na6Cl6
Energy released: 339 kJ/mol, ±2%

## Spring of single atoms of Mg, Mg25

Start (Å):
Mg (3.46, 0.04, 0.09); Mg (2.71, 2.02, 0.42); Mg (0.95, 3.14, 0.90); Mg (-1.24, 3.11, 1.42); Mg (-2.89, 1.84, 1.91); Mg (-3.21, -0.34, 2.44); Mg (-2.39, -2.18, 2.76); Mg (-0.82, -3.38, 3.24); Mg (1.46, -3.09, 3.55); Mg (2.94, -1.54, 4.03); Mg (3.25, 0.57, 4.49); Mg (2.39, 2.53, 4.95); Mg (0.38, 3.32, 5.36); Mg (-1.67, 2.93, 5.96); Mg (-3.08, 1.26, 6.33); Mg (-3.15, -0.73, 6.73); Mg (-2.11, -2.63, 7.31); Mg (-0.07, -3.54, 7.66); Mg (2.06, -2.64, 8.16); Mg (3.23, -0.85, 8.59); Mg (3.12, 1.17, 9.11); Mg (1.84, 2.88, 9.50); Mg (-0.38, 3.26, 10.03); Mg (-2.12, 2.53, 10.59); Mg (-3.35, 0.63, 10.97)

Relaxed: Mg25
Energy released: 45.4 eV, ±2%

Heated to 2200 K, 1.5 ps at each temperature: Mg21 and 4 Mg

## Wheel of single atoms of Be and O, Be13O14

Start (Å):
O 5.01 0.00 0.11
Be 4.71 1.71 -0.08
O 3.77 3.04 -0.06
Be 2.57 4.30 -0.03
O 0.89 4.76 0.04
Be -0.79 4.71 -0.00
O -2.44 4.32 0.03
Be -3.62 3.05 -0.00
O -4.62 1.68 0.07
Be -4.98 -0.00 -0.03
O -4.45 -1.63 0.13
Be -3.71 -3.06 0.11
O -2.54 -4.40 -0.02
Be -0.82 -4.85 -0.05
O 0.88 -4.76 -0.06
Be 2.61 -4.35 -0.05
O 3.76 -2.98 -0.04
Be 4.46 -1.58 0.06
O -3.30 0.15 -0.09
Be -1.64 0.08 0.01
O 0.10 -0.09 -0.06
Be 1.65 0.01 -0.04
O 3.29 -0.01 -0.01
Be -0.07 -3.34 -0.08
O 0.02 -1.60 0.09
Be 0.14 1.71 -0.03
O -0.02 3.34 -0.01

Relaxed: Be13O14
Energy released: 3936 kJ/mol, ±2%